Enthalpies of homolysis of N#Cc1ccc(C=CC(=O)Cc2cccs2)cc1 (calculated, gas phase, 298.15 K, from a machine-learned potential, ±3 kJ/mol):

bond: radicals formed; enthalpy of homolysis (kJ/mol)
- C-C: [C]#N + O=C(C=Cc1cc[c]cc1)Cc1cccs1; 558.8
- C-C: N#Cc1cc[c]cc1 + [CH]=CC(=O)Cc1cccs1; 492.1
- C-C: [CH]=Cc1ccc(C#N)cc1 + O=[C]Cc1cccs1; 407.1
- C-C: N#Cc1ccc(C=C[C]=O)cc1 + [CH2]c1cccs1; 288.6
- C-C: [CH2]C(=O)C=Cc1ccc(C#N)cc1 + [c]1cccs1; 424.2
- C-H: N#Cc1[c]cc(C=CC(=O)Cc2cccs2)cc1 + [H] (hydrogen atom); 479.7
- C-H: N#Cc1c[c]c(C=CC(=O)Cc2cccs2)cc1 + [H] (hydrogen atom); 472.8
- C-H: N#Cc1ccc([C]=CC(=O)Cc2cccs2)cc1 + [H] (hydrogen atom); 422.2
- C-H: N#Cc1ccc(C=[C]C(=O)Cc2cccs2)cc1 + [H] (hydrogen atom); 451.2
- C-H: N#Cc1ccc(C=CC(=O)[CH]c2cccs2)cc1 + [H] (hydrogen atom); 336.5
- C-H: N#Cc1ccc(C=CC(=O)Cc2[c]ccs2)cc1 + [H] (hydrogen atom); 484.7
- C-H: N#Cc1ccc(C=CC(=O)Cc2c[c]cs2)cc1 + [H] (hydrogen atom); 483.5
- C-H: N#Cc1ccc(C=CC(=O)Cc2cc[c]s2)cc1 + [H] (hydrogen atom); 493.3